Tautomeric equilibria, computed (gas phase, 298.15 K, machine-learned potential, ±1.7 kJ/mol):

tautomer A: tautomer B, ΔH (A to B) (kJ/mol), ΔG (A to B) (kJ/mol), B at equilibrium (%)
CCC(O)=C(O)OCN: CCC(O)C(=O)OCN, -114, -111, >99
CC=C(O)C(O)OCN: CCC(O)C(=O)OCN, -107, -103, >99
CCC(=O)C(O)OCN: CCC(O)C(=O)OCN, -62, -58, >99